# Computed bond dissociation enthalpies (gas phase, 298.15 K, some bonds left out, machine-learned potential, ±2 kJ/mol)

## CS(=O)(=O)CC(=O)NCF

bond,radicals formed,bond dissociation enthalpy (kJ/mol)
C-S,C[S](=O)=O + [CH2]C(=O)NCF,288.7
C-S,[CH3] + O=C(C[S](=O)=O)NCF,314.2
C-C,[CH2]S(C)(=O)=O + O=[C]NCF,384.9
C-H,CS(=O)(=O)CC(=O)N[CH]F + [H],416.7
C-H,CS(=O)(=O)[CH]C(=O)NCF + [H],420.5
C-N,CS(=O)(=O)C[C]=O + [NH]CF,420.8
C-N,CS(=O)(=O)CC([NH])=O + [CH2]F,434.2
C-H,[CH2]S(=O)(=O)CC(=O)NCF + [H],440.4
C-F,[CH2]NC(=O)CS(C)(=O)=O + [F],455.5
N-H,CS(=O)(=O)CC(=O)[N]CF + [H],467.0

## COC(=O)COCC#N

bond,radicals formed,bond dissociation enthalpy (kJ/mol)
C-O,COC(=O)C[O] + [CH2]C#N,323.2
C-O,[CH2]C(=O)OC + N#CC[O],344.5
C-H,COC(=O)CO[CH]C#N + [H],369.0
C-C,CO[C]=O + [CH2]OCC#N,376.6
C-O,[CH3] + N#CCOCC([O])=O,378.4
C-H,COC(=O)[CH]OCC#N + [H],379.2
C-H,[CH2]OC(=O)COCC#N + [H],418.4
C-O,C[O] + N#CCOC[C]=O,420.3
C-C,[CH2]OCC(=O)OC + [C]#N,482.2

## NCC1CCC(C(N)=O)C([N+](=O)[O-])C1

bond,radicals formed,bond dissociation enthalpy (kJ/mol)
C-N,NCC1C[CH]C(C(N)=O)CC1 + O=[N+][O-],270.7
C-C,[CH2]N + NC(=O)C1CC[CH]CC1[N+](=O)[O-],344.7
C-N,[NH2] + [CH2]C1CCC(C(N)=O)C([N+](=O)[O-])C1,360.9
C-H,N[CH]C1CCC(C(N)=O)C([N+](=O)[O-])C1 + [H],385.7
C-H,NCC1CCC(C(N)=O)[C]([N+](=O)[O-])C1 + [H],392.5
C-H,NCC1CC[C](C(N)=O)C([N+](=O)[O-])C1 + [H],395.8
C-H,NC[C]1CCC(C(N)=O)C([N+](=O)[O-])C1 + [H],409.9
C-H,NCC1[CH]CC(C(N)=O)C([N+](=O)[O-])C1 + [H],416.6
N-H,[NH]CC1CCC(C(N)=O)C([N+](=O)[O-])C1 + [H],416.8
C-H,NCC1C[CH]C(C(N)=O)C([N+](=O)[O-])C1 + [H],417.4
C-H,NCC1[CH]C([N+](=O)[O-])C(C(N)=O)CC1 + [H],420.3
C-N,NCC1CCC([C]=O)C([N+](=O)[O-])C1 + [NH2],422.7
N-H,[NH]C(=O)C1CCC(CN)CC1[N+](=O)[O-] + [H],473.6

## O=[N+]([O-])c1ccc(C2C=CCCC2CO)cc1

bond,radicals formed,bond dissociation enthalpy (kJ/mol)
C-N,O=[N+][O-] + OCC1CCC=CC1c1cc[c]cc1,312.4
C-H,O=[N+]([O-])c1ccc([C]2C=CCCC2CO)cc1 + [H],325.8
C-H,O=[N+]([O-])c1ccc(C2C=C[CH]CC2CO)cc1 + [H],350.7
C-C,O=[N+]([O-])c1ccc(C2[CH]CCC=C2)cc1 + [CH2]O,363.6
C-C,O=[N+]([O-])c1cc[c]cc1 + OCC1[CH]C=CCC1,372.2
C-O,[CH2]C1CCC=CC1c1ccc([N+](=O)[O-])cc1 + [OH],396.6
C-H,O=[N+]([O-])c1ccc(C2C=CCCC2[CH]O)cc1 + [H],399.1
C-H,O=[N+]([O-])c1ccc(C2C=CCC[C]2CO)cc1 + [H],407.3
C-H,O=[N+]([O-])c1ccc(C2C=CC[CH]C2CO)cc1 + [H],413.7
O-H,[O]CC1CCC=CC1c1ccc([N+](=O)[O-])cc1 + [H],439.1
C-H,O=[N+]([O-])c1ccc(C2C=[C]CCC2CO)cc1 + [H],458.3
C-H,O=[N+]([O-])c1ccc(C2[C]=CCCC2CO)cc1 + [H],460.1
C-H,O=[N+]([O-])c1c[c]c(C2C=CCCC2CO)cc1 + [H],474.9
C-H,O=[N+]([O-])c1[c]cc(C2C=CCCC2CO)cc1 + [H],481.8